# Deprotonation enthalpies, calculated (gas phase, 298.15 K, from a machine-learned potential, ±2 kJ/mol)

## C=Cc1cccc2ccc(NC(C)=O)cc12

ion formed: atom; deprotonation enthalpy (kJ/mol)
C=Cc1cccc2ccc([N-]C(C)=O)cc12: N; 1439.1
C=Cc1cccc2ccc(NC([CH2-])=O)cc12: C; 1520.9

## C=Cc1cccc2ccc(O)cc12

C=Cc1cccc2ccc([O-])cc12: O; 1429.5